Calculated bond lengths and angles (gas phase, atoms numbered as in the SMILES, hydrogens last):

**CN[C@H](Cc1cccc(P(C)C)c1)[C@H](C)[C@@H]1CCCSC1**

{"bond": "C1-N2", "length_angstrom": 1.453}
{"bond": "N2-C3", "length_angstrom": 1.458}
{"bond": "C3-C4", "length_angstrom": 1.545}
{"bond": "C4-C5", "length_angstrom": 1.503}
{"bond": "C5:C6", "length_angstrom": 1.397}
{"bond": "C6:C7", "length_angstrom": 1.388}
{"bond": "C7:C8", "length_angstrom": 1.393}
{"bond": "C8:C9", "length_angstrom": 1.395}
{"bond": "C9-P10", "length_angstrom": 1.828}
{"bond": "P10-C11", "length_angstrom": 1.833}
{"bond": "P10-C12", "length_angstrom": 1.841}
{"bond": "C9:C13", "length_angstrom": 1.400}
{"bond": "C3-C14", "length_angstrom": 1.536}
{"bond": "C14-C15", "length_angstrom": 1.530}
{"bond": "C14-C16", "length_angstrom": 1.546}
{"bond": "C16-C17", "length_angstrom": 1.530}
{"bond": "C17-C18", "length_angstrom": 1.527}
{"bond": "C18-C19", "length_angstrom": 1.519}
{"bond": "C19-S20", "length_angstrom": 1.803}
{"bond": "S20-C21", "length_angstrom": 1.805}
{"bond": "C13:C5", "length_angstrom": 1.392}
{"bond": "C21-C16", "length_angstrom": 1.530}

{"angle": "C1-N2-C3", "value_degrees": 114.5}
{"angle": "N2-C3-C4", "value_degrees": 113.8}
{"angle": "N2-C3-C14", "value_degrees": 110.2}
{"angle": "C4-C3-C14", "value_degrees": 112.7}
{"angle": "C3-C4-C5", "value_degrees": 112.4}
{"angle": "C4-C5-C6", "value_degrees": 120.1}
{"angle": "C4-C5-C13", "value_degrees": 121.4}
{"angle": "C6-C5-C13", "value_degrees": 118.3}
{"angle": "C5-C6-C7", "value_degrees": 120.6}
{"angle": "C6-C7-C8", "value_degrees": 120.4}
{"angle": "C7-C8-C9", "value_degrees": 120.2}
{"angle": "C8-C9-P10", "value_degrees": 124.8}
{"angle": "C8-C9-C13", "value_degrees": 118.5}
{"angle": "P10-C9-C13", "value_degrees": 116.7}

**CN[C@H](Cc1cccc(P(C)C)c1)[C@@H](C)[C@@H]1CCCSC1**

{"bond": "C1-N2", "length_angstrom": 1.452}
{"bond": "N2-C3", "length_angstrom": 1.458}
{"bond": "C3-C4", "length_angstrom": 1.553}
{"bond": "C4-C5", "length_angstrom": 1.503}
{"bond": "C5:C6", "length_angstrom": 1.398}
{"bond": "C6:C7", "length_angstrom": 1.388}
{"bond": "C7:C8", "length_angstrom": 1.393}
{"bond": "C8:C9", "length_angstrom": 1.394}
{"bond": "C9-P10", "length_angstrom": 1.828}
{"bond": "P10-C11", "length_angstrom": 1.842}
{"bond": "P10-C12", "length_angstrom": 1.833}
{"bond": "C9:C13", "length_angstrom": 1.400}
{"bond": "C3-C14", "length_angstrom": 1.538}
{"bond": "C14-C15", "length_angstrom": 1.530}
{"bond": "C14-C16", "length_angstrom": 1.549}
{"bond": "C16-C17", "length_angstrom": 1.530}
{"bond": "C17-C18", "length_angstrom": 1.526}
{"bond": "C18-C19", "length_angstrom": 1.521}
{"bond": "C19-S20", "length_angstrom": 1.806}
{"bond": "S20-C21", "length_angstrom": 1.808}
{"bond": "C13:C5", "length_angstrom": 1.394}
{"bond": "C21-C16", "length_angstrom": 1.527}

{"angle": "C1-N2-C3", "value_degrees": 114.7}
{"angle": "N2-C3-C4", "value_degrees": 112.8}
{"angle": "N2-C3-C14", "value_degrees": 110.7}
{"angle": "C4-C3-C14", "value_degrees": 112.8}
{"angle": "C3-C4-C5", "value_degrees": 113.3}
{"angle": "C4-C5-C6", "value_degrees": 121.6}
{"angle": "C4-C5-C13", "value_degrees": 120.3}
{"angle": "C6-C5-C13", "value_degrees": 118.1}
{"angle": "C5-C6-C7", "value_degrees": 120.6}
{"angle": "C6-C7-C8", "value_degrees": 120.5}
{"angle": "C7-C8-C9", "value_degrees": 120.1}
{"angle": "C8-C9-P10", "value_degrees": 124.8}
{"angle": "C8-C9-C13", "value_degrees": 118.4}
{"angle": "P10-C9-C13", "value_degrees": 116.8}